# Bond lengths and angles of Cc1ccc([C@@H](B(O)O)c2ccccc2)cc1, computed (gas phase, atoms numbered as in the SMILES, hydrogens last)

{"bond": "C1-C2", "length_angstrom": 1.503}
{"bond": "C2:C3", "length_angstrom": 1.397}
{"bond": "C3:C4", "length_angstrom": 1.387}
{"bond": "C4:C5", "length_angstrom": 1.397}
{"bond": "C5-C6", "length_angstrom": 1.517}
{"bond": "C6-B7", "length_angstrom": 1.591}
{"bond": "B7-O8", "length_angstrom": 1.364}
{"bond": "B7-O9", "length_angstrom": 1.360}
{"bond": "C6-C10", "length_angstrom": 1.515}
{"bond": "C10:C11", "length_angstrom": 1.397}
{"bond": "C11:C12", "length_angstrom": 1.392}
{"bond": "C12:C13", "length_angstrom": 1.390}
{"bond": "C13:C14", "length_angstrom": 1.391}
{"bond": "C14:C15", "length_angstrom": 1.390}
{"bond": "C5:C16", "length_angstrom": 1.392}
{"bond": "C16:C17", "length_angstrom": 1.394}
{"bond": "C17:C2", "length_angstrom": 1.390}
{"bond": "C15:C10", "length_angstrom": 1.396}

{"angle": "C1-C2-C3", "value_degrees": 120.7}
{"angle": "C1-C2-C17", "value_degrees": 121.4}
{"angle": "C3-C2-C17", "value_degrees": 117.9}
{"angle": "C2-C3-C4", "value_degrees": 121.0}
{"angle": "C3-C4-C5", "value_degrees": 121.1}
{"angle": "C4-C5-C6", "value_degrees": 119.7}
{"angle": "C4-C5-C16", "value_degrees": 117.9}
{"angle": "C6-C5-C16", "value_degrees": 122.3}
{"angle": "C5-C6-B7", "value_degrees": 111.4}
{"angle": "C5-C6-C10", "value_degrees": 112.2}
{"angle": "B7-C6-C10", "value_degrees": 111.3}
{"angle": "C6-B7-O8", "value_degrees": 123.2}
{"angle": "C6-B7-O9", "value_degrees": 118.3}
{"angle": "O8-B7-O9", "value_degrees": 118.5}